## Enthalpies of homolysis (computed, isolated molecules, 298.15 K, from a machine-learned potential, ±2 kJ/mol)

### CCN=CCC(C)(C)C

bond: radicals formed, enthalpy of homolysis (kJ/mol)
C-H: [CH2]CN=CCC(C)(C)C + hydrogen atom ([H]), 427.2
C-H: [CH2]C(C)(C)CC=NCC + hydrogen atom ([H]), 426.6
C-H: CCN=[C]CC(C)(C)C + hydrogen atom ([H]), 401.6
C-C: [CH]=NCC + [CH2]C(C)(C)C, 376.9
C-H: CCN=C[CH]C(C)(C)C + hydrogen atom ([H]), 371.5
C-C: CCN=CC[C](C)C + methyl radical ([CH3]), 364.9
C-H: C[CH]N=CCC(C)(C)C + hydrogen atom ([H]), 358.1
C-C: methyl radical ([CH3]) + [CH2]N=CCC(C)(C)C, 328.2
C-C: [CH2]C=NCC + tert-butyl radical (C[C](C)C), 316.0
C-N: ethyl radical ([CH2]C) + CC(C)(C)CC=[N], 312.0

### CCN=CCCO

O-H: CCN=CCC[O] + hydrogen atom ([H]), 451.4
C-H: [CH2]CN=CCCO + hydrogen atom ([H]), 428.2
C-O: [CH2]CC=NCC + hydroxyl radical ([OH]), 409.7
C-H: CCN=[C]CCO + hydrogen atom ([H]), 406.6
C-H: CCN=CC[CH]O + hydrogen atom ([H]), 395.0
C-C: [CH]=NCC + [CH2]CO, 390.4
C-H: CCN=C[CH]CO + hydrogen atom ([H]), 373.9
C-H: C[CH]N=CCCO + hydrogen atom ([H]), 361.4
C-C: methyl radical ([CH3]) + [CH2]N=CCCO, 331.7
C-C: [CH2]C=NCC + [CH2]O, 329.7
C-N: ethyl radical ([CH2]C) + [N]=CCCO, 321.1

### CCN=CCCc1ccccc1

C-H: CCN=CCCc1cc[c]cc1 + hydrogen atom ([H]), 472.3
C-H: CCN=CCCc1c[c]ccc1 + hydrogen atom ([H]), 470.4
C-H: CCN=CCCc1[c]cccc1 + hydrogen atom ([H]), 470.3
C-C: [CH2]CC=NCC + phenyl radical ([c]1ccccc1), 433.3
C-H: [CH2]CN=CCCc1ccccc1 + hydrogen atom ([H]), 427.6
C-H: CCN=[C]CCc1ccccc1 + hydrogen atom ([H]), 403.4
C-C: [CH]=NCC + [CH2]Cc1ccccc1, 379.3
C-H: CCN=CC[CH]c1ccccc1 + hydrogen atom ([H]), 367.1
C-H: CCN=C[CH]Cc1ccccc1 + hydrogen atom ([H]), 365.9
C-H: C[CH]N=CCCc1ccccc1 + hydrogen atom ([H]), 361.4
C-C: methyl radical ([CH3]) + [CH2]N=CCCc1ccccc1, 330.8
C-N: ethyl radical ([CH2]C) + [N]=CCCc1ccccc1, 314.9
C-C: [CH2]C=NCC + benzyl radical ([CH2]c1ccccc1), 279.3

### CCN=CCNC(C)=O

N-H: CCN=CC[N]C(C)=O + hydrogen atom ([H]), 465.0
C-H: [CH2]CN=CCNC(C)=O + hydrogen atom ([H]), 428.0
C-H: CCN=[C]CNC(C)=O + hydrogen atom ([H]), 413.7
C-H: [CH2]C(=O)NCC=NCC + hydrogen atom ([H]), 411.8
C-N: CCN=CC[NH] + acetyl radical (C[C]=O), 409.9
C-C: CCN=CCN[C]=O + methyl radical ([CH3]), 371.2
C-H: C[CH]N=CCNC(C)=O + hydrogen atom ([H]), 362.1
C-N: [CH2]C=NCC + CC([NH])=O, 362.1
C-C: [CH]=NCC + [CH2]NC(C)=O, 358.0
C-H: CCN=C[CH]NC(C)=O + hydrogen atom ([H]), 333.5
C-C: methyl radical ([CH3]) + [CH2]N=CCNC(C)=O, 332.4
C-N: ethyl radical ([CH2]C) + CC(=O)NCC=[N], 326.2

### CCN=CCOC(C)=O

C-H: [CH2]CN=CCOC(C)=O + hydrogen atom ([H]), 427.9
C-O: CCN=CC[O] + acetyl radical (C[C]=O), 416.5
C-H: [CH2]C(=O)OCC=NCC + hydrogen atom ([H]), 412.3
C-H: CCN=[C]COC(C)=O + hydrogen atom ([H]), 405.0
C-C: CCN=CCO[C]=O + methyl radical ([CH3]), 396.5
C-C: [CH]=NCC + [CH2]OC(C)=O, 367.7
C-H: CCN=C[CH]OC(C)=O + hydrogen atom ([H]), 363.7
C-H: C[CH]N=CCOC(C)=O + hydrogen atom ([H]), 356.4
C-C: methyl radical ([CH3]) + [CH2]N=CCOC(C)=O, 328.0
C-O: [CH2]C=NCC + CC([O])=O, 318.4
C-N: ethyl radical ([CH2]C) + CC(=O)OCC=[N], 317.4

### CCN=CCS(C)(=O)=O

C-H: [CH2]S(=O)(=O)CC=NCC + hydrogen atom ([H]), 436.9
C-H: [CH2]CN=CCS(C)(=O)=O + hydrogen atom ([H]), 428.4
C-H: CCN=[C]CS(C)(=O)=O + hydrogen atom ([H]), 412.0
C-C: [CH]=NCC + [CH2]S(C)(=O)=O, 390.2
C-H: CCN=C[CH]S(C)(=O)=O + hydrogen atom ([H]), 388.6
C-H: C[CH]N=CCS(C)(=O)=O + hydrogen atom ([H]), 354.5
C-C: methyl radical ([CH3]) + [CH2]N=CCS(C)(=O)=O, 327.0
C-N: ethyl radical ([CH2]C) + CS(=O)(=O)CC=[N], 323.5
C-S: CCN=CC[S](=O)=O + methyl radical ([CH3]), 306.5
C-S: [CH2]C=NCC + C[S](=O)=O, 256.5

### CN(C)CC=NCC#N

C-C: [CH2]N=CCN(C)C + [C]#N, 442.6
C-H: CN(C)C[C]=NCC#N + hydrogen atom ([H]), 411.5
C-H: [CH2]N(C)CC=NCC#N + hydrogen atom ([H]), 389.7
C-C: [CH2]N(C)C + [CH]=NCC#N, 349.4
C-H: CN(C)CC=N[CH]C#N + hydrogen atom ([H]), 347.8
C-N: methyl radical ([CH3]) + C[N]CC=NCC#N, 330.5
C-H: CN(C)[CH]C=NCC#N + hydrogen atom ([H]), 322.0
C-N: C[N]C + [CH2]C=NCC#N, 287.8
C-N: CN(C)CC=[N] + [CH2]C#N, 271.2

### CN(C)CC=NCC(C)(C)C

C-H: [CH2]C(C)(C)CN=CCN(C)C + hydrogen atom ([H]), 429.1
C-H: CN(C)C[C]=NCC(C)(C)C + hydrogen atom ([H]), 407.9
C-H: [CH2]N(C)CC=NCC(C)(C)C + hydrogen atom ([H]), 402.9
C-C: C[C](C)CN=CCN(C)C + methyl radical ([CH3]), 371.7
C-H: CN(C)CC=N[CH]C(C)(C)C + hydrogen atom ([H]), 366.5
C-C: [CH2]N(C)C + [CH]=NCC(C)(C)C, 342.5
C-H: CN(C)[CH]C=NCC(C)(C)C + hydrogen atom ([H]), 333.8
C-N: methyl radical ([CH3]) + C[N]CC=NCC(C)(C)C, 331.3
C-C: [CH2]N=CCN(C)C + tert-butyl radical (C[C](C)C), 320.5
C-N: CN(C)CC=[N] + [CH2]C(C)(C)C, 320.2
C-N: C[N]C + [CH2]C=NCC(C)(C)C, 285.9